Computed bond lengths and angles of c1nc(CN[C@H]2CC[C@H]2O[C@@H]2CCS[C@H]3NCNC[C@@H]23)n[nH]1 (gas phase, atoms numbered as in the SMILES, hydrogens last):

bond: length (Å)
C1:N2: 1.318
N2:C3: 1.366
C3-C4: 1.498
C4-N5: 1.462
N5-C6: 1.455
C6-C7: 1.549
C7-C8: 1.547
C8-C9: 1.543
C9-O10: 1.405
O10-C11: 1.426
C11-C12: 1.526
C12-C13: 1.519
C13-S14: 1.814
S14-C15: 1.838
C15-N16: 1.452
N16-C17: 1.468
C17-N18: 1.440
N18-C19: 1.466
C19-C20: 1.537
C3:N21: 1.324
N21:N22: 1.352
N22:C1: 1.340
C9-C6: 1.557
C20-C11: 1.527
C20-C15: 1.525

angle: value (degrees)
N2-C1-N22: 110.2
C1-N2-C3: 102.9
N2-C3-C4: 123.3
N2-C3-N21: 114.3
C4-C3-N21: 122.4
C3-C4-N5: 115.6
C4-N5-C6: 114.5
N5-C6-C7: 113.6
N5-C6-C9: 115.1
C7-C6-C9: 87.6
C6-C7-C8: 89.7
C7-C8-C9: 88.2
C8-C9-O10: 117.5
C8-C9-C6: 89.6